## Computed conformers (gas phase, atoms numbered as in the SMILES, hydrogens last, from a machine-learned potential, ±0.004 eV)

### CC(=O)N[C@H]1CCN[C@@H]2CCC[C@]21OC(F)(F)F

conformer: shape, ΔE (eV)
1: C1-C2-N4-C5 -176°; C2-N4-C5-C6 146°; C12-C13-O14-C15 79°; C13-O14-C15-F16 84°; N4 on C5 axial; C10 on C9 equatorial; C12 on C13 equatorial; O14 on C13 axial, 0.000
2: C1-C2-N4-C5 -173°; C2-N4-C5-C6 140°; C12-C13-O14-C15 -59°; C13-O14-C15-F16 45°; N4 on C5 axial; C10 on C9 equatorial; C12 on C13 equatorial; O14 on C13 axial, 0.143
3: C1-C2-N4-C5 177°; C2-N4-C5-C6 -57°; C12-C13-O14-C15 48°; C13-O14-C15-F16 39°, 0.191
4: C1-C2-N4-C5 -176°; C2-N4-C5-C6 149°; C12-C13-O14-C15 82°; C13-O14-C15-F16 -39°, 0.278

### CC[C@H]1C[C@H](C(=O)Oc2ccn[nH]2)[C@H](C)[C@]2(CCO)CC[C@H]12

1: C1-C2-C3-C4 68°; C4-C5-C6-O7 -118°; C5-C6-O8-C9 -177°; C6-O8-C9-C10 177°; C14-C16-C17-C18 47°; hydrogen bond N13-H···O7 2.07 Å, 0.000
2: C1-C2-C3-C4 179°; C4-C5-C6-O7 -106°; C5-C6-O8-C9 -177°; C6-O8-C9-C10 180°; C14-C16-C17-C18 59°; hydrogen bond N13-H···O7 2.08 Å, 0.033
3: C1-C2-C3-C4 69°; C4-C5-C6-O7 -95°; C5-C6-O8-C9 -175°; C6-O8-C9-C10 177°; C14-C16-C17-C18 -60°; hydrogen bond N13-H···O7 2.08 Å, 0.046
4: C1-C2-C3-C4 179°; C4-C5-C6-O7 -54°; C5-C6-O8-C9 177°; C6-O8-C9-C10 -175°; C14-C16-C17-C18 -60°; hydrogen bond N13-H···O7 2.07 Å, 0.072
5: C1-C2-C3-C4 55°; C4-C5-C6-O7 -9°; C5-C6-O8-C9 178°; C6-O8-C9-C10 1°; C14-C16-C17-C18 -74°, 0.130

### CC[C@H]1C[C@H](C(=O)Oc2ccn[nH]2)[C@H](C)[C@]2(CCO)CC[C@@H]12

1: C1-C2-C3-C4 81°; C4-C5-C6-O7 -16°; C5-C6-O8-C9 178°; C6-O8-C9-C10 179°; C14-C16-C17-C18 -65°; C2 on C3 axial; C6 on C5 equatorial; C15 on C14 axial; C17 on C16 axial; C20 on C16 equatorial; C21 on C22 equatorial; hydrogen bond N13-H···O7 2.07 Å, 0.000
2: C1-C2-C3-C4 175°; C4-C5-C6-O7 -14°; C5-C6-O8-C9 176°; C6-O8-C9-C10 -178°; C14-C16-C17-C18 -79°; C2 on C3 axial; C6 on C5 equatorial; C15 on C14 axial; C17 on C16 axial; C20 on C16 equatorial; C21 on C22 equatorial; hydrogen bond N13-H···O7 2.07 Å, 0.012
3: C1-C2-C3-C4 76°; C4-C5-C6-O7 159°; C5-C6-O8-C9 -177°; C6-O8-C9-C10 179°; C14-C16-C17-C18 -80°; C2 on C3 axial; C6 on C5 equatorial; C15 on C14 axial; C17 on C16 axial; C20 on C16 equatorial; C21 on C22 equatorial; hydrogen bond N13-H···O7 2.07 Å, 0.077
4: C1-C2-C3-C4 63°; C4-C5-C6-O7 -39°; C5-C6-O8-C9 177°; C6-O8-C9-C10 -177°; C14-C16-C17-C18 -72°; hydrogen bond N13-H···O7 2.07 Å, 0.099
5: C1-C2-C3-C4 79°; C4-C5-C6-O7 162°; C5-C6-O8-C9 -177°; C6-O8-C9-C10 2°; C14-C16-C17-C18 -65°; C2 on C3 axial; C6 on C5 equatorial; C15 on C14 axial; C17 on C16 axial; C20 on C16 equatorial; C21 on C22 equatorial, 0.117

### CC[C@H]1C[C@@H](C(=O)Oc2ccn[nH]2)[C@H](C)[C@]2(CCO)CC[C@H]12

1: C1-C2-C3-C4 177°; C4-C5-C6-O7 -118°; C5-C6-O8-C9 179°; C6-O8-C9-C10 -180°; C14-C16-C17-C18 48°; hydrogen bond N13-H···O7 2.07 Å, 0.000
2: C1-C2-C3-C4 65°; C4-C5-C6-O7 -119°; C5-C6-O8-C9 180°; C6-O8-C9-C10 179°; C14-C16-C17-C18 56°; hydrogen bond N13-H···O7 2.07 Å, 0.011
3: C1-C2-C3-C4 179°; C4-C5-C6-O7 60°; C5-C6-O8-C9 -178°; C6-O8-C9-C10 176°; C14-C16-C17-C18 -53°; hydrogen bond N13-H···O7 2.07 Å, 0.059
4: C1-C2-C3-C4 -54°; C4-C5-C6-O7 52°; C5-C6-O8-C9 -177°; C6-O8-C9-C10 176°; C14-C16-C17-C18 47°; hydrogen bond N13-H···O7 2.07 Å, 0.066
5: C1-C2-C3-C4 66°; C4-C5-C6-O7 54°; C5-C6-O8-C9 -177°; C6-O8-C9-C10 -3°; C14-C16-C17-C18 56°, 0.072

### C[C@H](Cc1ccc(C#N)cc1)OC(=O)CC(=O)O

1: C1-C2-C3-C4 -178°; C2-C3-C4-C5 -80°; C1-C2-O12-C13 -85°; C2-O12-C13-O14 7°; O12-C13-C15-C16 55°, 0.000
2: C1-C2-C3-C4 72°; C2-C3-C4-C5 -105°; C1-C2-O12-C13 -159°; C2-O12-C13-O14 3°; O12-C13-C15-C16 52°, 0.069

### NC(=O)[C@H](C[C@@H](C=O)[C@H]1CC[C@H]2N[C@H]2C1)c1nnc[nH]1

1: H21-N1-C2-O3 176°; N1-C2-C4-C5 128°; C2-C4-C5-C6 93°; C4-C5-C6-C7 71°; C5-C6-C7-O8 4°; hydrogen bond N1-H···N17 1.93 Å; hydrogen bond N20-H···O8 2.06 Å, 0.000
2: H21-N1-C2-O3 -166°; N1-C2-C4-C5 -80°; C2-C4-C5-C6 135°; C4-C5-C6-C7 -68°; C5-C6-C7-O8 4°; hydrogen bond N1-H···O8 2.00 Å; hydrogen bond N20-H···O3 1.97 Å, 0.004
3: H21-N1-C2-O3 -179°; N1-C2-C4-C5 177°; C2-C4-C5-C6 -78°; C4-C5-C6-C7 55°; C5-C6-C7-O8 -103°; hydrogen bond N20-H···O8 1.88 Å, 0.066
4: H21-N1-C2-O3 3°; N1-C2-C4-C5 -100°; C2-C4-C5-C6 -176°; C4-C5-C6-C7 80°; C5-C6-C7-O8 33°; hydrogen bond N20-H···O3 2.15 Å, 0.089
5: H21-N1-C2-O3 174°; N1-C2-C4-C5 -102°; C2-C4-C5-C6 -176°; C4-C5-C6-C7 177°; C5-C6-C7-O8 -77°; hydrogen bond N20-H···O3 2.16 Å, 0.098